# Reaction enthalpies from bond strengths (calculated, gas phase, 298.15 K, bond dissociation enthalpies in kJ/mol, ±2 kJ/mol)

CC(=O)COc1cccc(CN)c1 + ammonia (N) -> NCOc1cccc(CN)c1 + acetaldehyde (CC=O)
Broken: C-C in CC(=O)COc1cccc(CN)c1 335, N-H in ammonia (N) 449
Formed: C-N in NCOc1cccc(CN)c1 374, C-H in acetaldehyde (CC=O) 373
ΔH = 784 - 747 = 37 kJ/mol